## Calculated bonds broken and formed (isolated molecules, 298.15 K, bond dissociation enthalpies in kcal/mol, from a machine-learned potential, ±0.5 kcal/mol)

C=CC(C)Cl + methane, C → propene, C=CC + chloroethane, CCCl; broken C-C in C=CC(C)Cl 98.1, C-H in methane, C 104.7; formed C-C in propene, C=CC 101.1, C-H in chloroethane, CCCl 97.4; ΔH 202.8 - 198.5 = 4.3 kcal/mol

COc1nc(Cl)c[nH]1 + hydrogen, [H][H] → methanol, CO + Clc1c[nH]cn1; broken O-C in COc1nc(Cl)c[nH]1 110.7, H-H in hydrogen, [H][H] 104.1; formed O-H in methanol, CO 104.7, C-H in Clc1c[nH]cn1 117.6; ΔH 214.8 - 222.3 = -7.5 kcal/mol

CC(=O)NCCCCBr + chloromethane, CCl → methane, C + CC(=O)NCCC(Cl)CBr; broken H-C in CC(=O)NCCCCBr 95.7, C-Cl in chloromethane, CCl 83.6; formed H-C in methane, C 104.7, C-Cl in CC(=O)NCCC(Cl)CBr 80.4; ΔH 179.3 - 185.1 = -5.8 kcal/mol